Calculated positions (Å), relaxed molecules. Atoms in the order of the SMILES, hydrogens last

C1: at (0.527, 2.229, 2.089)
C2: at (1.285, 1.145, 1.917)
C3: at (1.679, 0.578, 0.587)
C4: at (3.198, 0.595, 0.430)
C5: at (1.152, -0.850, 0.423)
C6: at (-0.379, -0.962, 0.479)
C7: at (-0.787, -2.413, 0.447)
C8: at (-1.664, -2.978, -0.383)
C9: at (-1.052, -0.137, -0.585)
C10: at (-0.697, -0.230, -1.931)
C11: at (-1.363, 0.548, -2.868)
N12: at (-2.348, 1.401, -2.566)
C13: at (-2.685, 1.486, -1.278)
C14: at (-2.074, 0.751, -0.268)
H15: at (0.135, 2.774, 1.241)
H16: at (0.285, 2.596, 3.075)
H17: at (1.662, 0.617, 2.789)
H18: at (1.238, 1.204, -0.193)
H19: at (3.587, 1.609, 0.513)
H20: at (3.490, 0.193, -0.541)
H21: at (3.671, -0.014, 1.202)
H22: at (1.573, -1.478, 1.214)
H23: at (1.513, -1.262, -0.523)
H24: at (-0.692, -0.558, 1.447)
H25: at (-0.300, -3.032, 1.193)
H26: at (-1.884, -4.033, -0.311)
H27: at (-2.181, -2.410, -1.144)
H28: at (0.084, -0.905, -2.254)
H29: at (-1.098, 0.484, -3.915)
H30: at (-3.482, 2.178, -1.040)
H31: at (-2.395, 0.873, 0.759)

Bonds of each atom but hydrogen, with their lengths:
C1: C2 1.334, H15 1.082, H16 1.080
C2: C1 1.334, C3 1.499, H17 1.087
C3: C2 1.499, C4 1.527, C5 1.531, H18 1.093
C4: C3 1.527, H19 1.089, H20 1.091, H21 1.091
C5: C3 1.531, C6 1.536, H22 1.094, H23 1.093
C6: C5 1.536, C7 1.508, C9 1.505, H24 1.095
C7: C6 1.508, C8 1.333, H25 1.085
C8: C7 1.333, H26 1.080, H27 1.081
C9: C6 1.505, C10 1.395, C14 1.391
C10: C9 1.395, C11 1.388, H28 1.082
C11: C10 1.388, N12 1.338, H29 1.082
N12: C11 1.338, C13 1.334
C13: N12 1.334, C14 1.391, H30 1.082
C14: C9 1.391, C13 1.391, H31 1.083

Double bonds: C1=C2, C7=C8
Aromatic bonds: C9:C10, C9:C14, C10:C11, C11:N12, N12:C13, C13:C14

SMILES: C=C[C@@H](C)C[C@H](C=C)c1ccncc1


C1: at (0.550, -0.648, -2.931)
C2: at (0.831, -0.538, -1.633)
C3: at (2.232, -0.437, -1.107)
C4: at (-0.287, -0.488, -0.621)
O5: at (-0.028, -1.308, 0.518)
C6: at (-0.552, 0.954, -0.203)
O7: at (-1.595, 1.033, 0.775)
P8: at (-1.276, 0.611, 2.269)
O9: at (0.151, 0.696, 2.581)
O10: at (-1.981, -0.773, 2.480)
O11: at (-2.226, 1.516, 3.131)
H12: at (-0.471, -0.746, -3.277)
H13: at (1.330, -0.646, -3.678)
H14: at (2.465, -1.298, -0.479)
H15: at (2.946, -0.406, -1.925)
H16: at (2.371, 0.455, -0.496)
H17: at (-1.197, -0.893, -1.063)
H18: at (0.589, -0.843, 1.102)
H19: at (0.352, 1.412, 0.200)
H20: at (-0.896, 1.523, -1.062)
H21: at (-1.569, -1.414, 1.880)
H22: at (-1.739, 2.235, 3.541)

Bonds of each atom but hydrogen, with their lengths:
C1: C2 1.333, H12 1.082, H13 1.080
C2: C1 1.333, C3 1.500, C4 1.509
C3: C2 1.500, H14 1.091, H15 1.086, H16 1.090
C4: C2 1.509, O5 1.427, C6 1.525, H17 1.090
O5: C4 1.427, H18 0.968
C6: C4 1.525, O7 1.432, H19 1.091, H20 1.086
O7: C6 1.432, P8 1.585
P8: O7 1.585, O9 1.463, O10 1.567, O11 1.570
O9: P8 1.463
O10: P8 1.567, H21 0.970
O11: P8 1.570, H22 0.960

Double bonds: C1=C2, P8=O9

SMILES: C=C(C)[C@@H](O)COP(=O)(O)O


C1: at (-2.773, 1.286, 0.184)
P2: at (-1.792, 0.333, -0.991)
C3: at (-1.529, 1.473, -2.363)
O4: at (-2.410, -0.950, -1.389)
C5: at (-0.165, 0.139, -0.206)
C6: at (0.823, -0.526, -1.170)
C7: at (2.178, -0.740, -0.504)
C8: at (2.043, -1.585, 0.756)
C9: at (1.041, -0.964, 1.734)
C10: at (1.640, 0.267, 2.367)
O11: at (1.102, 1.345, 2.441)
C12: at (-0.306, -0.687, 1.078)
H13: at (-3.701, 1.584, -0.300)
H14: at (-3.018, 0.661, 1.040)
H15: at (-2.237, 2.172, 0.523)
H16: at (-1.007, 2.373, -2.040)
H17: at (-0.951, 0.977, -3.141)
H18: at (-2.498, 1.746, -2.775)
H19: at (0.198, 1.139, 0.053)
H20: at (0.947, 0.082, -2.068)
H21: at (0.411, -1.488, -1.488)
H22: at (2.866, -1.220, -1.200)
H23: at (2.612, 0.233, -0.250)
H24: at (1.692, -2.585, 0.488)
H25: at (3.013, -1.708, 1.243)
H26: at (0.902, -1.665, 2.568)
H27: at (2.653, 0.122, 2.792)
H28: at (-0.785, -1.637, 0.831)
H29: at (-0.948, -0.169, 1.791)

Bonds of each atom but hydrogen, with their lengths:
C1: P2 1.803, H13 1.088, H14 1.088, H15 1.090
P2: C1 1.803, C3 1.803, O4 1.479, C5 1.817
C3: P2 1.803, H16 1.089, H17 1.089, H18 1.088
O4: P2 1.479
C5: P2 1.817, C6 1.532, C12 1.533, H19 1.095
C6: C5 1.532, C7 1.525, H20 1.092, H21 1.094
C7: C6 1.525, C8 1.523, H22 1.090, H23 1.095
C8: C7 1.523, C9 1.532, H24 1.093, H25 1.092
C9: C8 1.532, C10 1.508, C12 1.524, H26 1.098
C10: C9 1.508, O11 1.207, H27 1.108
O11: C10 1.207
C12: C5 1.533, C9 1.524, H28 1.092, H29 1.090

Double bonds: P2=O4, C10=O11

SMILES: CP(C)(=O)[C@@H]1CCC[C@@H](C=O)C1


O1: at (1.598, 0.452, -0.711)
C2: at (0.765, -0.384, -0.471)
O3: at (0.899, -1.679, -0.818)
C4: at (-0.517, -0.151, 0.228)
C5: at (-0.801, 1.081, 0.640)
Br6: at (-2.384, 1.509, 1.534)
H7: at (1.753, -1.750, -1.263)
H8: at (-1.181, -0.989, 0.381)
H9: at (-0.129, 1.910, 0.482)

Bonds of each atom but hydrogen, with their lengths:
O1: C2 1.204
C2: O1 1.204, O3 1.347, C4 1.479
O3: C2 1.347, H7 0.966
C4: C2 1.479, C5 1.330, H8 1.080
C5: C4 1.330, Br6 1.868, H9 1.079
Br6: C5 1.868

Double bonds: O1=C2, C4=C5

SMILES: O=C(O)/C=C/Br


C1: at (-1.865, -0.865, -1.306)
P2: at (-0.289, -0.054, -1.794)
C3: at (-0.976, 1.513, -2.462)
C4: at (0.256, 0.556, -0.142)
C5: at (0.828, -0.547, 0.741)
C6: at (1.330, -0.016, 2.080)
N7: at (1.920, -1.007, 2.972)
H8: at (-1.658, -1.779, -0.752)
H9: at (-2.424, -1.140, -2.200)
H10: at (-2.481, -0.206, -0.690)
H11: at (-1.494, 1.311, -3.400)
H12: at (-0.163, 2.207, -2.672)
H13: at (-1.673, 1.982, -1.767)
H14: at (-0.582, 1.053, 0.359)
H15: at (1.021, 1.317, -0.318)
H16: at (1.651, -1.044, 0.221)
H17: at (0.067, -1.311, 0.928)
H18: at (0.507, 0.467, 2.610)
H19: at (2.077, 0.759, 1.900)
H20: at (1.249, -1.736, 3.178)
H21: at (2.701, -1.460, 2.517)

Bonds of each atom but hydrogen, with their lengths:
C1: P2 1.838, H8 1.089, H9 1.090, H10 1.092
P2: C1 1.838, C3 1.837, C4 1.843
C3: P2 1.837, H11 1.090, H12 1.089, H13 1.090
C4: P2 1.843, C5 1.524, H14 1.096, H15 1.093
C5: C4 1.524, C6 1.525, H16 1.093, H17 1.094
C6: C5 1.525, N7 1.458, H18 1.092, H19 1.091
N7: C6 1.458, H20 1.012, H21 1.011

SMILES: CP(C)CCCN


F1: at (3.527, 0.459, 2.255)
C2: at (2.551, -0.385, 2.524)
F3: at (2.410, -0.463, 3.850)
F4: at (2.909, -1.599, 2.102)
O5: at (1.438, 0.058, 1.917)
C6: at (0.295, -0.711, 2.126)
C7: at (-0.832, -0.410, 1.497)
C8: at (-1.012, 0.694, 0.505)
C9: at (-1.220, 0.155, -0.899)
C10: at (-1.284, 1.161, -2.071)
C11: at (-0.495, 0.144, -2.924)
C12: at (-0.027, -0.522, -1.611)
H13: at (0.404, -1.522, 2.829)
H14: at (-1.679, -1.049, 1.715)
H15: at (-1.876, 1.301, 0.792)
H16: at (-0.139, 1.347, 0.510)
H17: at (-2.092, -0.503, -0.928)
H18: at (-0.678, 2.041, -1.849)
H19: at (-2.263, 1.480, -2.420)
H20: at (0.266, 0.528, -3.598)
H21: at (-1.166, -0.508, -3.481)
H22: at (0.913, -0.091, -1.264)
H23: at (0.045, -1.607, -1.579)

Bonds of each atom but hydrogen, with their lengths:
F1: C2 1.318
C2: F1 1.318, F3 1.336, F4 1.334, O5 1.343
F3: C2 1.336
F4: C2 1.334
O5: C2 1.343, C6 1.393
C6: O5 1.393, C7 1.325, H13 1.079
C7: C6 1.325, C8 1.495, H14 1.083
C8: C7 1.495, C9 1.518, H15 1.094, H16 1.090
C9: C8 1.518, C10 1.546, C12 1.545, H17 1.093
C10: C9 1.546, C11 1.544, H18 1.091, H19 1.087
C11: C10 1.544, C12 1.545, H20 1.087, H21 1.089
C12: C9 1.545, C11 1.545, H22 1.091, H23 1.088

Double bond: C6=C7

SMILES: FC(F)(F)O/C=C\CC1CCC1